Electron affinities of radicals, computed (isolated molecules, 298.15 K, ±0.02 eV)

radical: anion; electron affinity (eV)
- [C]#CCCC=NO: [C-]#CCCC=NO; 3.084
- C#CCCC=N[O]: C#CCCC=N[O-]; 1.713
- [CH2]C(=O)OCNC(=O)OCC(N)=O: [CH2-]C(=O)OCNC(=O)OCC(N)=O; 2.646
- CC(=O)OC[N]C(=O)OCC(N)=O: CC(=O)OC[N-]C(=O)OCC(N)=O; 3.527
- CC(=O)OCNC(=O)O[CH]C(N)=O: CC(=O)OCNC(=O)O[CH-]C(N)=O; 1.608
- CC(=O)OCNC(=O)OCC([NH])=O: CC(=O)OCNC(=O)OCC([NH-])=O; 3.080
- [O]C(=C=O)CCCO: O=C=C([O-])CCCO; 1.307
- [NH]C(=O)C1CC(Br)C(=O)O1: [NH-]C(=O)C1CC(Br)C(=O)O1; 3.782
- NC(=O)[C]1CC(Br)C(=O)O1: NC(=O)[C-]1CC(Br)C(=O)O1; 1.958
- NC(=O)C1C[C](Br)C(=O)O1: NC(=O)C1C[C-](Br)C(=O)O1; 2.381
- N[C](C(=O)NCO)C1CC1: N[C-](C(=O)NCO)C1CC1; 1.242
- NC(C(=O)[N]CO)C1CC1: NC(C(=O)[N-]CO)C1CC1; 3.285
- NC(C(=O)NC[O])C1CC1: NC(C(=O)NC[O-])C1CC1; 2.494
- C[Si](C)(C)c1ccccc1[N]N: C[Si](C)(C)c1ccccc1[N-]N; 1.408
- C[Si](C)(C)c1ccccc1N[NH]: C[Si](C)(C)c1ccccc1N[NH-]; 0.712